Computed positions (bohr), relaxed molecules. Atoms in the order of the SMILES, hydrogens last

| atom | x (bohr) | y (bohr) | z (bohr) |
| --- | --- | --- | --- |
| C1 | -1.863 | 1.948 | -2.343 |
| P2 | -0.489 | -1.213 | -2.097 |
| C3 | 2.828 | -0.509 | -2.871 |
| C4 | -0.165 | -1.460 | 1.310 |
| N5 | -1.344 | 0.007 | 2.821 |
| N6 | -0.960 | -0.372 | 5.379 |
| H7 | -1.851 | 2.505 | -4.325 |
| H8 | -0.815 | 3.319 | -1.221 |
| H9 | -3.810 | 1.906 | -1.685 |
| H10 | 3.518 | 1.143 | -1.855 |
| H11 | 4.007 | -2.132 | -2.407 |
| H12 | 2.983 | -0.180 | -4.897 |
| H13 | 1.009 | -3.007 | 2.036 |
| H14 | -2.489 | 0.241 | 6.335 |
| H15 | -0.565 | -2.194 | 5.824 |

Bonds of each atom but hydrogen, with their lengths:
C1: P2 3.455, H7 2.059, H8 2.058, H9 2.056
P2: C1 3.455, C3 3.478, C4 3.431
C3: P2 3.478, H10 2.059, H11 2.059, H12 2.058
C4: P2 3.431, N5 2.414, H13 2.073
N5: C4 2.414, N6 2.614
N6: N5 2.614, H14 1.905, H15 1.917

Double bond: C4=N5

SMILES: CP(C)/C=N/N


| atom | x (bohr) | y (bohr) | z (bohr) |
| --- | --- | --- | --- |
| C1 | 5.192 | 0.856 | 0.776 |
| C2 | 2.983 | 2.016 | 1.097 |
| C3 | 1.276 | 2.793 | -1.034 |
| C4 | -1.220 | 1.411 | -0.839 |
| O5 | -3.127 | 2.419 | -0.078 |
| C6 | -1.224 | -1.350 | -1.620 |
| C7 | -3.599 | -2.613 | -0.706 |
| O8 | -5.206 | -3.499 | -2.065 |
| C9 | -3.933 | -2.803 | 2.144 |
| O10 | -2.239 | -2.336 | 3.594 |
| H11 | 5.906 | 0.426 | -1.094 |
| H12 | 6.350 | 0.324 | 2.370 |
| H13 | 2.308 | 2.420 | 2.986 |
| H14 | 0.868 | 4.808 | -0.951 |
| H15 | 2.173 | 2.348 | -2.838 |
| H16 | -1.132 | -1.478 | -3.673 |
| H17 | 0.437 | -2.274 | -0.818 |
| H18 | -5.809 | -3.468 | 2.747 |

Bonds of each atom but hydrogen, with their lengths:
C1: C2 2.516, H11 2.047, H12 2.041
C2: C1 2.516, C3 2.839, H13 2.046
C3: C2 2.839, C4 2.860, H14 2.058, H15 2.063
C4: C3 2.860, O5 2.287, C6 2.869
O5: C4 2.287
C6: C4 2.869, C7 2.841, H16 2.059, H17 2.063
C7: C6 2.841, O8 2.283, C9 2.876
O8: C7 2.283
C9: C7 2.876, O10 2.278, H18 2.080
O10: C9 2.278

Double bonds: C1=C2, C4=O5, C7=O8, C9=O10

SMILES: C=CCC(=O)CC(=O)C=O